Computed forces (±0.2 kcal/mol/Å), one bond to hydrogen stretched or pressed. Atoms in the order of the SMILES, hydrogens last

molecule             bond    relaxed length (Å)  length (Å)  force on H, away from its neighbour (kcal/mol/Å)  energy above the relaxed shape (kcal/mol)
C=CC[C@](N)(C#N)C=O  C1–H10  1.080               1.405       -110.8                                            24.3
COC(CC(C)(C)C)OC     C6–H18  1.091               1.418       -103.1                                            22.9